**Isomers of C11H11NO3S, calculated (gas phase, 298.15 K, ±0.3 kcal/mol)**

{"isomer": "O=C1[C@@H](S)CC[C@H]1c1ccc([N+](=O)[O-])cc1", "enthalpy_above_the_lowest_of_these_kcal_per_mol": 0.0}
{"isomer": "O=C1[C@H](S)CC[C@H]1c1ccc([N+](=O)[O-])cc1", "enthalpy_above_the_lowest_of_these_kcal_per_mol": 1.1}